Enthalpies of isomers of C7H12BrN, computed (gas phase, 298.15 K, from a machine-learned potential, ±0.8 kJ/mol)

isomer,relative enthalpy (kJ/mol)
Br[C@@]12CC[C@@H]1CCCN2,0
Br[C@@]12CC[C@H]1CCCN2,37